# Conformers, calculated (gas phase, atoms numbered as in the SMILES, hydrogens last, from a machine-learned potential, ±0.4 kJ/mol)

## CN(C)[C@H]1CC[C@H](NCO[C@@H]2COC[C@H]2[Si](C)(C)C)O1

{"conformer": "1", "shape": "C1-N2-C4-C5 -64°; C6-C7-N8-C9 -61°; C7-N8-C9-O10 -69°; N8-C9-O10-C11 -179°; C9-O10-C11-C12 -167°", "delta_e_kj_per_mol": 0.0}
{"conformer": "2", "shape": "C1-N2-C4-C5 -167°; C6-C7-N8-C9 89°; C7-N8-C9-O10 56°; N8-C9-O10-C11 65°; C9-O10-C11-C12 -97°", "delta_e_kj_per_mol": 1.3}
{"conformer": "3", "shape": "C1-N2-C4-C5 73°; C6-C7-N8-C9 85°; C7-N8-C9-O10 -89°; N8-C9-O10-C11 -61°; C9-O10-C11-C12 -58°", "delta_e_kj_per_mol": 2.0}
{"conformer": "4", "shape": "C1-N2-C4-C5 -53°; C6-C7-N8-C9 79°; C7-N8-C9-O10 59°; N8-C9-O10-C11 -179°; C9-O10-C11-C12 -79°", "delta_e_kj_per_mol": 4.9}
{"conformer": "5", "shape": "C1-N2-C4-C5 -176°; C6-C7-N8-C9 -52°; C7-N8-C9-O10 -62°; N8-C9-O10-C11 178°; C9-O10-C11-C12 -82°", "delta_e_kj_per_mol": 6.3}

## CC1(CO)OCCO1

{"conformer": "1", "shape": "C1-C2-C3-O4 -174°; C2-C3-O4-H14 56°", "delta_e_kj_per_mol": 0.0}
{"conformer": "2", "shape": "C1-C2-C3-O4 -167°; C2-C3-O4-H14 56°", "delta_e_kj_per_mol": 2.9}
{"conformer": "3", "shape": "C1-C2-C3-O4 176°; C2-C3-O4-H14 -179°", "delta_e_kj_per_mol": 11.0}
{"conformer": "4", "shape": "C1-C2-C3-O4 49°; C2-C3-O4-H14 175°", "delta_e_kj_per_mol": 11.0}

## FC(F)NN[C@H]1N[C@H]2CCS[C@H]2CO1

{"conformer": "1", "shape": "F1-C2-N4-N5 -176°; C2-N4-N5-C6 -97°; N4-N5-C6-N7 -173°", "delta_e_kj_per_mol": 0.0}
{"conformer": "2", "shape": "F1-C2-N4-N5 -52°; C2-N4-N5-C6 -157°; N4-N5-C6-N7 179°; N5 on C6 equatorial; C9 on C8 equatorial; S11 on C12 axial", "delta_e_kj_per_mol": 2.2}
{"conformer": "3", "shape": "F1-C2-N4-N5 67°; C2-N4-N5-C6 116°; N4-N5-C6-N7 -63°; N5 on C6 equatorial; C9 on C8 equatorial; S11 on C12 axial", "delta_e_kj_per_mol": 2.3}
{"conformer": "4", "shape": "F1-C2-N4-N5 64°; C2-N4-N5-C6 145°; N4-N5-C6-N7 172°; N5 on C6 axial; C9 on C8 axial; S11 on C12 equatorial; hydrogen bond N4-H···O14 2.25 Å", "delta_e_kj_per_mol": 10.8}
{"conformer": "5", "shape": "F1-C2-N4-N5 -58°; C2-N4-N5-C6 -96°; N4-N5-C6-N7 -72°", "delta_e_kj_per_mol": 11.1}

## FC(F)NN[C@H]1N[C@H]2CCS[C@@H]2CO1

{"conformer": "1", "shape": "F1-C2-N4-N5 -65°; C2-N4-N5-C6 -98°; N4-N5-C6-N7 -175°; N5 on C6 equatorial; C9 on C8 equatorial; S11 on C12 equatorial", "delta_e_kj_per_mol": 0.0}
{"conformer": "2", "shape": "F1-C2-N4-N5 66°; C2-N4-N5-C6 -157°; N4-N5-C6-N7 177°; N5 on C6 equatorial; C9 on C8 equatorial; S11 on C12 equatorial", "delta_e_kj_per_mol": 2.5}
{"conformer": "3", "shape": "F1-C2-N4-N5 176°; C2-N4-N5-C6 116°; N4-N5-C6-N7 -58°; N5 on C6 equatorial; C9 on C8 equatorial; S11 on C12 equatorial", "delta_e_kj_per_mol": 6.9}
{"conformer": "4", "shape": "F1-C2-N4-N5 136°; C2-N4-N5-C6 98°; N4-N5-C6-N7 -74°; N5 on C6 equatorial; C9 on C8 equatorial; S11 on C12 equatorial", "delta_e_kj_per_mol": 10.5}
{"conformer": "5", "shape": "F1-C2-N4-N5 -172°; C2-N4-N5-C6 -92°; N4-N5-C6-N7 -65°; N5 on C6 equatorial; C9 on C8 equatorial; S11 on C12 equatorial", "delta_e_kj_per_mol": 10.5}

## FC(F)NN[C@H]1N[C@@H]2CCS[C@H]2CO1

{"conformer": "1", "shape": "F1-C2-N4-N5 -76°; C2-N4-N5-C6 -149°; N4-N5-C6-N7 64°; N5 on C6 axial; C9 on C8 equatorial; S11 on C12 equatorial; hydrogen bond N4-H···N7 2.24 Å", "delta_e_kj_per_mol": 0.0}
{"conformer": "2", "shape": "F1-C2-N4-N5 177°; C2-N4-N5-C6 95°; N4-N5-C6-N7 72°; N5 on C6 axial; C9 on C8 equatorial; S11 on C12 equatorial", "delta_e_kj_per_mol": 1.2}
{"conformer": "3", "shape": "F1-C2-N4-N5 177°; C2-N4-N5-C6 -160°; N4-N5-C6-N7 -179°", "delta_e_kj_per_mol": 2.6}
{"conformer": "4", "shape": "F1-C2-N4-N5 70°; C2-N4-N5-C6 -95°; N4-N5-C6-N7 178°", "delta_e_kj_per_mol": 5.3}
{"conformer": "5", "shape": "F1-C2-N4-N5 -77°; C2-N4-N5-C6 109°; N4-N5-C6-N7 -78°", "delta_e_kj_per_mol": 5.6}

## CC(C)(C)N(C(=O)O)c1ccc([N+](=O)[O-])cc1

{"conformer": "1", "shape": "C1-C2-N5-C6 -180°; C2-N5-C6-O7 -1°; N5-C6-O8-H27 -180°; C2-N5-C9-C10 -90°; C11-C12-N13-O14 1°", "delta_e_kj_per_mol": 0.0}
{"conformer": "2", "shape": "C1-C2-N5-C6 -63°; C2-N5-C6-O7 -2°; N5-C6-O8-H27 179°; C2-N5-C9-C10 -88°; C11-C12-N13-O14 0°", "delta_e_kj_per_mol": 0.0}
{"conformer": "3", "shape": "C1-C2-N5-C6 -180°; C2-N5-C6-O7 -180°; N5-C6-O8-H27 -180°; C2-N5-C9-C10 -92°; C11-C12-N13-O14 -180°", "delta_e_kj_per_mol": 8.7}